# Computed tautomers (isolated molecules, 298.15 K, machine-learned potential, ±1.7 kJ/mol)

| tautomer A | tautomer B | ΔH (A to B) (kJ/mol) | ΔG (A to B) (kJ/mol) | B at equilibrium (%) |
| --- | --- | --- | --- | --- |
| C#Cc1ccc(S)cc1 | C#CC1=CCC(=S)C=C1 | 106.4 | 106.8 | <1 |